**Calculated heats of reaction (gas phase, 298.15 K, ±3 kJ/mol)**

reaction: type | reaction enthalpy (kJ/mol)
C=Cc1cccc(N)c1N + hydrogen, [H][H] → CCc1cccc(N)c1N: hydrogenation of the C=C bond | -120
C=Cc1cccc(N)c1N + nitric acid, O[N+](=O)[O-] → C=Cc1ccc([N+](=O)[O-])c(N)c1N + water, O: nitration of the aromatic ring with nitric acid | -134
C=Cc1cccc(N)c1N + methane, C → ethylene, C=C + Cc1cccc(N)c1N: exchange of groups with methane | 25
C=Cc1cccc(N)c1N + bromine, BrBr → Nc1cccc(C(Br)CBr)c1N: addition of bromine to the C=C bond | -116
C=Cc1cccc(OC)c1C=O + nitric acid, O[N+](=O)[O-] → C=Cc1cc([N+](=O)[O-])cc(OC)c1C=O + water, O: nitration of the aromatic ring with nitric acid | -124
C=Cc1cccc(OC)c1C=O + hydrogen chloride, Cl → COc1cccc(C(C)Cl)c1C=O: addition of hydrogen chloride to the C=C bond | -64
C=Cc1cccc(OC)c1C=O + water, O → COc1cccc(CCO)c1C=O: addition of water to the C=C bond | -37
C=Cc1cccc(OC)c1C=O + hydrogen bromide, Br → COc1cccc(CCBr)c1C=O: addition of hydrogen bromide to the C=C bond | -72
C=Cc1cccc(OC)c1CN + chlorine, ClCl → C=Cc1ccc(Cl)c(OC)c1CN + hydrogen chloride, Cl: chlorination of the aromatic ring | -110
C=Cc1cccc(OC)c1CN + water, O → COc1cccc(CCO)c1CN: addition of water to the C=C bond | -47
C=Cc1cccc(OC)c1CN + chlorine, ClCl → C=Cc1cccc(OCCl)c1CN + hydrogen chloride, Cl: chlorination of a saturated carbon | -125
C=Cc1cccc(OC)c1CN + chlorine, ClCl → C=Cc1cccc(OC)c1C(N)Cl + hydrogen chloride, Cl: chlorination of a saturated carbon | -140
C=Cc1cccc(OC)c1Cl + hydrogen chloride, Cl → COc1cccc(C(C)Cl)c1Cl: addition of hydrogen chloride to the C=C bond | -61
C=Cc1cccc(OC)c1Cl + hydrogen chloride, Cl → COc1cccc(CCCl)c1Cl: addition of hydrogen chloride to the C=C bond | -59
C=Cc1cccc(OC)c1Cl + 1,3-butadiene, C=CC=C → COc1cccc(C2CC=CCC2)c1Cl: Diels-Alder reaction with 1,3-butadiene | -160
C=Cc1cccc(OC)c1Cl + hydrogen, [H][H] → CCc1cccc(OC)c1Cl: hydrogenation of the C=C bond | -123
CC(=O)Nc1c(CN)cccc1C(C)=O + chlorine, ClCl → CC(=O)Nc1c(C(C)=O)ccc(Cl)c1CN + hydrogen chloride, Cl: chlorination of the aromatic ring | -122
CC(=O)Nc1c(CN)cccc1C(C)=O + hydroxylamine, NO → CC(=O)Nc1c(CN)cccc1C(C)=NO + water, O: oxime formation | -42
CC(=O)Nc1c(CN)cccc1C(C)=O + hydrogen, [H][H] → CC(=O)Nc1c(CN)cccc1C(C)O: hydrogenation of the C=O bond | -66
CC(=O)Nc1c(CN)cccc1C(C)=O + nitric acid, O[N+](=O)[O-] → CC(=O)Nc1c(CN)ccc([N+](=O)[O-])c1C(C)=O + water, O: nitration of the aromatic ring with nitric acid | -105
CC(=O)Nc1cccc(C(F)(F)F)c1C(F)(F)F + methane, C → CC(=O)Nc1cccc(C(F)(F)F)c1C + fluoroform, FC(F)F: exchange of groups with methane | -13
CC(=O)Nc1cccc(C(F)(F)F)c1C(F)(F)F + nitric acid, O[N+](=O)[O-] → CC(=O)Nc1cc([N+](=O)[O-])cc(C(F)(F)F)c1C(F)(F)F + water, O: nitration of the aromatic ring with nitric acid | -111
CC(=O)Nc1cccc(C(F)(F)F)c1C(F)(F)F + chlorine, ClCl → CC(=O)Nc1cc(Cl)cc(C(F)(F)F)c1C(F)(F)F + hydrogen chloride, Cl: chlorination of the aromatic ring | -117
CC(=O)Nc1cccc(CO)c1C(C)C + chlorine, ClCl → CC(=O)Nc1c(Cl)ccc(CO)c1C(C)C + hydrogen chloride, Cl: chlorination of the aromatic ring | -118
CC(=O)Nc1cccc(CO)c1C(C)C + chlorine, ClCl → CC(=O)Nc1cccc(C(O)Cl)c1C(C)C + hydrogen chloride, Cl: chlorination of a saturated carbon | -135
CC(=O)Nc1cccc(CO)c1C(C)C + methane, C → CC(=O)Nc1cccc(C)c1C(C)C + methanol, CO: exchange of groups with methane | 23
CC(=O)Nc1cccc(CO)c1C(C)C + chlorine, ClCl → CC(=O)Nc1cccc(CO)c1C(C)CCl + hydrogen chloride, Cl: chlorination of a saturated carbon | -117
CC(=O)Nc1cccc(F)c1O + chlorine, ClCl → O=C(CCl)Nc1cccc(F)c1O + hydrogen chloride, Cl: chlorination of a saturated carbon | -111
CC(=O)Nc1cccc(F)c1O + water, O → acetic acid, CC(=O)O + Nc1cccc(F)c1O: hydrolysis of the C(=O)-N bond | 8
CC(=O)Nc1cccc(F)c1O + methane, C → ethane, CC + O=CNc1cccc(F)c1O: exchange of groups with methane | 39
CC(=O)Nc1cccc(F)c1O + chlorine, ClCl → CC(=O)Nc1c(Cl)ccc(F)c1O + hydrogen chloride, Cl: chlorination of the aromatic ring | -123
CC(=O)Oc1c(C)cccc1Cl + chlorine, ClCl → Cc1cccc(Cl)c1OC(=O)CCl + hydrogen chloride, Cl: chlorination of a saturated carbon | -95
CC(=O)Oc1c(C)cccc1Cl + chlorine, ClCl → CC(=O)Oc1c(C)ccc(Cl)c1Cl + hydrogen chloride, Cl: chlorination of the aromatic ring | -113
CC(=O)Oc1c(C)cccc1Cl + nitric acid, O[N+](=O)[O-] → CC(=O)Oc1c(C)ccc([N+](=O)[O-])c1Cl + water, O: nitration of the aromatic ring with nitric acid | -97
CC(=O)Oc1c(C)cccc1Cl + methane, C → ethane, CC + Cc1cccc(Cl)c1OC=O: exchange of groups with methane | 45
CC(=O)Oc1cccc(Br)c1[N+](=O)[O-] + water, O → acetic acid, CC(=O)O + O=[N+]([O-])c1c(O)cccc1Br: hydrolysis of the C(=O)-O bond | -25
CC(=O)Oc1cccc(Br)c1[N+](=O)[O-] + nitric acid, O[N+](=O)[O-] → CC(=O)Oc1cc([N+](=O)[O-])cc(Br)c1[N+](=O)[O-] + water, O: nitration of the aromatic ring with nitric acid | -110
CC(=O)Oc1cccc(Br)c1[N+](=O)[O-] + nitric acid, O[N+](=O)[O-] → CC(=O)Oc1ccc([N+](=O)[O-])c(Br)c1[N+](=O)[O-] + water, O: nitration of the aromatic ring with nitric acid | -87
CC(=O)Oc1cccc(Br)c1[N+](=O)[O-] + methane, C → ethane, CC + O=COc1cccc(Br)c1[N+](=O)[O-]: exchange of groups with methane | 48